## Computed reaction enthalpies from bond strengths (gas phase, 298.15 K, bond dissociation enthalpies in kJ/mol, ±2 kJ/mol)

O=C(O)CC=Cc1cccc(S)c1 + water, O -> O=C(O)CC=Cc1cccc(O)c1 + hydrogen sulfide, S: ΔH 16 kJ/mol
  broken: C-S in O=C(O)CC=Cc1cccc(S)c1 367, O-H in water, O 496
  formed: C-O in O=C(O)CC=Cc1cccc(O)c1 467, S-H in hydrogen sulfide, S 380